**Bond dissociation enthalpies (calculated, gas phase, 298.15 K, from a machine-learned potential, ±0.5 kcal/mol)**

S=C=NCOc1ccccc1

| bond | radicals formed | bond dissociation enthalpy (kcal/mol) |
| --- | --- | --- |
| C-H | S=C=NCOc1cc[c]cc1 + [H] | 113.8 |
| C-H | S=C=NCOc1c[c]ccc1 + [H] | 112.8 |
| C-H | S=C=NCOc1[c]cccc1 + [H] | 112.7 |
| C-O | [O]CN=C=S + [c]1ccccc1 | 101.2 |
| C-H | S=C=N[CH]Oc1ccccc1 + [H] | 88.8 |
| C-N | [N]=C=S + [CH2]Oc1ccccc1 | 72.5 |
| C-O | [CH2]N=C=S + [O]c1ccccc1 | 58.2 |

CCc1cccc(Br)n1

| bond | radicals formed | bond dissociation enthalpy (kcal/mol) |
| --- | --- | --- |
| C-H | CCc1cc[c]c(Br)n1 + [H] | 114.6 |
| C-H | CCc1[c]ccc(Br)n1 + [H] | 113.7 |
| C-H | CCc1c[c]cc(Br)n1 + [H] | 112.2 |
| C-H | [CH2]Cc1cccc(Br)n1 + [H] | 102.0 |
| C-C | [CH2]C + Brc1ccc[c]n1 | 100.4 |
| C-H | C[CH]c1cccc(Br)n1 + [H] | 87.2 |
| C-C | [CH3] + [CH2]c1cccc(Br)n1 | 78.9 |
| C-Br | CCc1ccc[c]n1 + [Br] | 77.6 |